## Calculated geometry (gas phase, Å, at the energy minimum)

18
C4H10N2O2
H -2.711 0.769 -0.745
O 0.083 -1.314 2.576
H -2.033 1.087 -2.357
O -0.647 0.785 -0.919
H -1.191 0.491 1.054
H -1.989 2.352 -1.110
C 0.936 0.367 0.792
H 1.699 0.778 0.135
N 0.503 -1.881 1.571
C 1.401 -1.689 -0.604
H 0.802 -1.338 -1.441
C -1.914 1.277 -1.295
C -0.409 0.973 0.460
N 0.945 -1.073 0.621
H 1.184 0.581 1.830
H 2.448 -1.443 -0.783
H 1.293 -2.763 -0.490
H -0.399 2.042 0.704
SMILES: COCCN(C)N=O

17
C6H6ClNO2S
H -2.347 2.418 0.235
Cl 2.526 1.936 -2.704
N 0.806 -2.703 -0.031
C -1.917 2.042 1.163
C -0.290 0.746 0.071
O 0.357 -3.843 0.648
C 1.434 -0.114 -1.223
C 0.412 -0.385 -0.256
H 0.932 -4.530 0.303
H 2.098 -0.868 -1.614
H -1.194 2.759 1.554
C 0.123 -1.682 0.323
S 0.274 2.150 -0.784
H -0.675 -1.771 1.054
O -1.303 0.777 0.954
C 1.468 1.189 -1.586
H -2.702 1.878 1.892
SMILES: COc1sc(Cl)cc1/C=N/O

21
C5H10F2N4
N 0.414 0.664 -0.375
H 0.483 -0.764 -1.976
H 0.749 -2.610 -0.080
C 0.167 0.540 1.070
F 0.104 2.878 -0.290
N 0.180 1.843 -2.367
C 0.311 -1.638 0.099
C 0.180 -0.630 -0.951
F -1.572 1.714 -0.988
H 1.604 -0.970 1.653
H -0.345 2.571 -2.829
C 0.542 -0.910 1.408
H -1.300 -2.032 -1.120
H 0.092 -2.272 2.862
H -0.888 0.691 1.303
N -1.028 -1.322 -0.450
H -1.193 -1.448 2.292
N -0.219 -1.359 2.560
H 0.759 1.263 1.623
C -0.206 1.755 -1.015
H 1.168 2.036 -2.428
SMILES: N[C@@H]1CN(C(N)(F)F)[C@@H]2N[C@H]12

21
C5H10F2N4
C 0.629 -0.201 1.621
H 1.233 -0.919 2.174
H 1.318 -1.177 -0.195
H 1.846 0.516 -0.058
C 1.034 -0.179 0.138
H 0.217 1.787 1.751
F -1.482 0.438 -2.372
C -1.293 -0.307 0.197
N 0.799 0.829 -2.561
N 0.695 1.086 2.305
F -0.088 -1.207 -2.343
H 0.806 0.648 -3.554
H 0.670 1.814 -2.386
N -0.200 0.265 -0.541
C -0.223 0.091 -1.940
H 1.657 1.387 2.393
H -1.448 -0.473 2.429
C -0.826 -0.603 1.557
N -1.082 -1.709 0.609
H -1.979 -2.129 0.821
H -2.282 0.045 -0.045
SMILES: N[C@@H]1CN(C(N)(F)F)[C@H]2N[C@@H]12

24
C10H13N
C 1.068 0.020 0.266
N -2.397 -0.912 -0.432
H -0.525 1.453 0.378
C 2.021 1.200 0.229
C 0.281 1.269 -1.583
H 1.822 1.880 1.059
H 0.501 -0.203 2.364
H 2.416 1.677 -1.881
C 0.633 -0.825 1.473
C -0.223 0.637 -0.296
H -1.729 -3.047 1.962
C -1.725 -2.260 1.228
H -3.688 -2.496 0.194
H -2.952 -0.534 -1.176
H 1.396 -0.694 -0.499
H 0.429 0.504 -2.346
C -2.752 -1.990 0.349
C -0.700 -1.316 0.950
H 3.072 0.921 0.271
H 1.340 -1.617 1.718
H -0.381 2.030 -1.992
H 1.580 2.951 -1.023
C 1.650 1.870 -1.132
C -1.138 -0.519 -0.081
SMILES: c1cc2c([nH]1)[C@@H]1CCC[C@H]1C2

23
C10H10O2S
C -1.081 -1.175 0.764
C 0.916 0.263 0.290
H -0.813 -0.073 3.185
H 0.849 1.611 3.903
C 1.846 1.218 0.694
H -1.352 -1.907 1.516
H 0.970 -0.139 -0.712
O -1.457 -1.790 -3.346
H 2.654 1.171 -1.486
H 2.537 2.454 2.312
C 1.817 1.711 1.997
C -1.591 -0.264 -1.548
H -0.850 -2.152 -4.005
C -0.069 0.288 2.488
O 0.376 -0.579 -2.919
H -2.449 -2.031 -0.551
S 3.087 1.825 -0.402
C -0.065 -0.191 1.174
H -2.580 -0.039 -1.947
C 0.864 1.235 2.889
H -1.112 0.657 -1.229
C -1.731 -1.233 -0.406
C -0.767 -0.859 -2.661
SMILES: O=C(O)C/C=C\c1cccc(S)c1